Heats of reaction, calculated (gas phase, 298.15 K, ±0.04 eV)

reaction	ΔH (eV)	ΔG (eV)
CN=C(Cc1ccc(N)cc1)c1ccc(F)cc1 + [H][H] (hydrogen) → CNC(Cc1ccc(N)cc1)c1ccc(F)cc1	-0.907	-0.527
CN=C(Cc1ccc(OC)cc1)OC + ClCl (chlorine) → COC(Cc1ccc(OC)cc1)=NCCl + Cl (hydrogen chloride)	-1.326	-1.265
CN=C(Cc1ccccc1)CC1CO1 + ClCl (chlorine) → CN=C(Cc1cccc(Cl)c1)CC1CO1 + Cl (hydrogen chloride)	-1.273	-1.267